Conformers, calculated (gas phase, atoms numbered as in the SMILES, hydrogens last, machine-learned potential, ±0.004 eV):

O=C(O)[C@@H]1C[C@H](/C=N\C2CCCC2)CN(CCc2cccnn2)C1

conformer: shape, energy above the lowest (eV)
1: O1-C2-O3-H25 0°; O1-C2-C4-C5 -30°; C5-C6-C7-N8 77°; C7-N8-C9-C10 -118°; C14-N15-C16-C17 -61°; C2 on C4 axial; C7 on C6 axial; C16 on N15 equatorial, 0.000
2: O1-C2-O3-H25 0°; O1-C2-C4-C5 117°; C5-C6-C7-N8 131°; C7-N8-C9-C10 -161°; C14-N15-C16-C17 72°; C2 on C4 equatorial; C7 on C6 equatorial; C16 on N15 equatorial, 0.003
3: O1-C2-O3-H25 0°; O1-C2-C4-C5 9°; C5-C6-C7-N8 129°; C7-N8-C9-C10 -158°; C14-N15-C16-C17 -64°; C2 on C4 equatorial; C7 on C6 equatorial; C16 on N15 equatorial, 0.029
4: O1-C2-O3-H25 0°; O1-C2-C4-C5 -104°; C5-C6-C7-N8 81°; C7-N8-C9-C10 -118°; C14-N15-C16-C17 75°; C2 on C4 equatorial; C7 on C6 equatorial; C16 on N15 equatorial, 0.040
5: O1-C2-O3-H25 1°; O1-C2-C4-C5 18°; C5-C6-C7-N8 136°; C7-N8-C9-C10 86°; C14-N15-C16-C17 -157°; C2 on C4 equatorial; C7 on C6 equatorial; C16 on N15 axial, 0.077

CC(C)[C@@H]1NC(=O)[C@@H]1[Si](C)(C)C

1: C1-C2-C4-N5 -54°; C6-C8-Si9-C10 77°, 0.000
2: C1-C2-C4-N5 176°; C6-C8-Si9-C10 165°, 0.048
3: C1-C2-C4-N5 44°; C6-C8-Si9-C10 -22°, 0.137
4: C1-C2-C4-N5 -179°; C6-C8-Si9-C10 -36°, 0.151